Computed geometry and vibrations (gas phase, Å, at the energy minimum)

O=C1N[C@@H](F)[C@H]1C(F)(F)F, C4H3F4NO

Frequencies (harmonic, cm-1): 67, 83, 122, 158, 286, 312, 417, 450, 494, 521, 542, 570, 671, 735, 810, 852, 950, 1013, 1031, 1125, 1165, 1174, 1203, 1224, 1301, 1330, 1394, 1408, 1410, 1894, 3123, 3136, 3628
Zero-point energy: 2.145 eV
Entropy at 298.15 K (vibrations below 60 cm^-1 counted as 60): 387.4 J/(mol K)
Rotational constants (GHz): 1.824, 1.352, 0.935

13
O=C1N[C@@H](F)[C@H]1C(F)(F)F C4H3F4NO
O 1.4200 -1.4638 1.4126
C 0.9945 -0.8131 0.5084
N 1.1530 -0.8723 -0.8580
C 0.3698 0.2894 -1.1555
F -0.7492 0.0126 -1.8915
C 0.1264 0.4596 0.3626
C -1.2935 0.3664 0.8561
F -1.8740 -0.7829 0.5211
F -2.0371 1.3616 0.3643
F -1.3202 0.4616 2.1870
H 1.7272 -1.4586 -1.4410
H 0.8937 1.0967 -1.6599
H 0.5893 1.3431 0.7937

O=C1N[C@@H](F)[C@H]1C1CC1, C6H8FNO

Frequencies (harmonic, cm-1): 76, 85, 145, 158, 314, 359, 410, 496, 530, 560, 708, 776, 792, 814, 851, 882, 931, 980, 1019, 1058, 1065, 1088, 1117, 1130, 1143, 1182, 1205, 1218, 1242, 1322, 1347, 1394, 1403, 1415, 1476, 1521, 1866, 3082, 3112, 3148, 3152, 3168, 3236, 3249, 3621
Zero-point energy: 3.710 eV
Entropy at 298.15 K (vibrations below 60 cm^-1 counted as 60): 375.3 J/(mol K)
Rotational constants (GHz): 2.211, 1.705, 1.143

17
O=C1N[C@@H](F)[C@H]1C1CC1 C6H8FNO
O -1.3476 1.1382 1.6828
C -0.7766 0.1436 1.3337
N -1.1042 -1.1924 1.4112
C 0.1230 -1.6693 0.8462
F -0.0560 -2.3427 -0.3376
C 0.5796 -0.1958 0.6852
C 0.8189 0.3051 -0.7060
C -0.3344 0.6258 -1.6103
C 0.4915 1.7379 -1.0276
H -1.8625 -1.6697 1.8701
H 0.7159 -2.3162 1.4885
H 1.4056 0.0568 1.3507
H 1.6975 -0.1075 -1.1823
H -1.3336 0.4925 -1.2225
H -0.2205 0.3978 -2.6584
H 0.0387 2.3252 -0.2428
H 1.1648 2.2708 -1.6808

O=C1N[C@@H](F)[C@@H]1C1CCC1, C7H10FNO

Frequencies (harmonic, cm-1): 67, 82, 101, 143, 189, 288, 356, 401, 449, 522, 564, 606, 738, 752, 791, 832, 884, 918, 940, 952, 988, 1010, 1025, 1060, 1095, 1126, 1159, 1167, 1205, 1214, 1258, 1263, 1269, 1283, 1286, 1312, 1346, 1380, 1394, 1404, 1485, 1492, 1520, 1865, 3049, 3057, 3069, 3072, 3097, 3106, 3115, 3126, 3140, 3625
Zero-point energy: 4.503 eV
Entropy at 298.15 K (vibrations below 60 cm^-1 counted as 60): 398.4 J/(mol K)
Rotational constants (GHz): 2.271, 0.957, 0.801

20
O=C1N[C@@H](F)[C@@H]1C1CCC1 C7H10FNO
O 2.1649 1.0739 -0.8953
C 1.8503 0.2087 -0.1269
N 2.3113 -1.0758 0.0648
C 1.3325 -1.4225 1.0515
F 1.8856 -1.7203 2.2767
C 0.7611 0.0067 0.9435
C -0.6626 0.1572 0.4654
C -1.1271 1.5436 -0.0360
C -1.9823 0.8151 -1.0959
C -1.0749 -0.4212 -0.9104
H 2.9910 -1.6285 -0.4306
H 0.6731 -2.2488 0.7930
H 0.9521 0.5747 1.8534
H -1.3446 -0.2077 1.2363
H -1.6289 2.1959 0.6749
H -0.2972 2.0744 -0.5003
H -2.9898 0.6233 -0.7301
H -2.0390 1.2538 -2.0883
H -0.2406 -0.3954 -1.6124
H -1.5349 -1.4071 -0.9332

O=C1N[C@@H](F)[C@@H]1[C@@H]1CO1, C5H6FNO2

Frequencies (harmonic, cm-1): 84, 92, 144, 171, 315, 369, 426, 475, 543, 592, 692, 761, 816, 883, 918, 999, 1007, 1038, 1067, 1104, 1130, 1167, 1175, 1177, 1197, 1278, 1310, 1342, 1390, 1415, 1443, 1537, 1879, 3109, 3114, 3134, 3152, 3212, 3627
Zero-point energy: 3.055 eV
Entropy at 298.15 K (vibrations below 60 cm^-1 counted as 60): 371.8 J/(mol K)
Rotational constants (GHz): 2.163, 1.567, 1.054

15
O=C1N[C@@H](F)[C@@H]1[C@@H]1CO1 C5H6FNO2
O -0.3929 1.2817 -2.4734
C -0.5749 1.0614 -1.3115
N -0.7899 1.8735 -0.2206
C -0.7405 0.8157 0.7464
F -1.9095 0.6819 1.4586
C -0.5918 -0.1910 -0.4110
C 0.6563 -1.0143 -0.4578
C 1.2293 -1.6044 0.7480
O 1.8035 -0.4300 0.1615
H -0.7140 2.8713 -0.1129
H 0.0758 0.8755 1.4604
H -1.4855 -0.7982 -0.5450
H 0.8603 -1.4833 -1.4132
H 0.7355 -1.4450 1.6989
H 1.8383 -2.4947 0.6716

O=C1N[C@@H](F)[C@@H]1[C@H]1CO1, C5H6FNO2

Frequencies (harmonic, cm-1): 78, 100, 147, 189, 309, 382, 425, 461, 557, 570, 733, 759, 809, 894, 912, 968, 1017, 1063, 1077, 1101, 1114, 1174, 1180, 1183, 1204, 1284, 1305, 1357, 1389, 1409, 1439, 1532, 1872, 3110, 3121, 3126, 3137, 3230, 3627
Zero-point energy: 3.059 eV
Entropy at 298.15 K (vibrations below 60 cm^-1 counted as 60): 370.3 J/(mol K)
Rotational constants (GHz): 2.589, 1.429, 1.068

15
O=C1N[C@@H](F)[C@@H]1[C@H]1CO1 C5H6FNO2
O 2.1582 -0.7850 -0.3996
C 0.9709 -0.8324 -0.5545
N 0.1794 -1.0613 -1.6550
C -1.0597 -0.7831 -0.9890
F -1.9268 -1.8484 -0.9970
C -0.2731 -0.6096 0.3291
C -0.3847 0.7274 0.9889
C 0.7939 1.5285 1.3150
O -0.0104 1.8332 0.1658
H 0.4100 -1.1052 -2.6335
H -1.6030 0.0853 -1.3535
H -0.4633 -1.4283 1.0210
H -1.2916 0.8926 1.5605
H 1.7740 1.1320 1.0879
H 0.7263 2.2544 2.1139

O=C1N[C@@H](F)[C@H]1[C@H]1CO1, C5H6FNO2

Frequencies (harmonic, cm-1): 55, 75, 142, 181, 304, 358, 421, 490, 514, 591, 680, 812, 823, 864, 911, 959, 1006, 1024, 1098, 1113, 1158, 1167, 1172, 1190, 1208, 1283, 1294, 1322, 1392, 1400, 1466, 1537, 1875, 3107, 3120, 3129, 3164, 3217, 3627
Zero-point energy: 3.053 eV
Entropy at 298.15 K (vibrations below 60 cm^-1 counted as 60): 376.8 J/(mol K)
Rotational constants (GHz): 2.345, 1.457, 0.975

15
O=C1N[C@@H](F)[C@H]1[C@H]1CO1 C5H6FNO2
O 0.9821 -2.2722 0.5661
C 0.6102 -1.4434 -0.2126
N 0.2296 -1.5008 -1.5360
C -0.0349 -0.0999 -1.6701
F -1.3664 0.1690 -1.8873
C 0.4069 0.0875 -0.1981
C -0.6021 0.6326 0.7565
C -0.1767 1.1313 2.0609
O -0.5166 2.0365 1.0062
H 0.2076 -2.2563 -2.2007
H 0.5237 0.4195 -2.4435
H 1.3501 0.6217 -0.0966
H -1.6136 0.2616 0.6489
H -0.8739 1.1106 2.8869
H 0.8740 1.1022 2.3195